## Starfish cut from silver chloride, Ag20Cl20, calculated

Root-mean-square spreads of the atoms along three axes (Å): as cut 4.4 × 4.3 × 1.5, relaxed 4.3 × 2.3 × 1.9

Energy released: 21.0 eV, ±2%